# Computed tautomers (gas phase, 298.15 K, from a machine-learned potential, ±3 kJ/mol)

tautomer A	tautomer B	ΔH (A to B) (kJ/mol)	ΔG (A to B) (kJ/mol)
COCN=C(O)c1cccc(N=C(C)O)c1	COCNC(=O)c1cccc(NC(C)=O)c1	-92.2	-96.0
C=C(O)Nc1cccc(C(O)=NCOC)c1	COCNC(=O)c1cccc(NC(C)=O)c1	-149.5	-153.4
COCNC(=O)c1cccc(N=C(C)O)c1	COCNC(=O)c1cccc(NC(C)=O)c1	-42.7	-44.8
C=C(O)Nc1cccc(C(=O)NCOC)c1	COCNC(=O)c1cccc(NC(C)=O)c1	-102.9	-105.6
COCNC(=O)C1=CC=CC(=O)C1	COCNC(=O)c1cccc(O)c1	-76.3	-73.6
COCN=C(O)c1cccc(O)c1	COCNC(=O)c1cccc(O)c1	-48.6	-49.9
COCN=C(O)C1=CC=CC(=O)C1	COCNC(=O)c1cccc(O)c1	-119.2	-115.2
C=C(O)Oc1cccc(C(O)=NCOC)c1	COCNC(=O)c1cccc(OC(C)=O)c1	-151.2	-155.1
COCN=C(O)c1cccc(OC(C)=O)c1	COCNC(=O)c1cccc(OC(C)=O)c1	-45.1	-46.3
C=C(O)Oc1cccc(C(=O)NCOC)c1	COCNC(=O)c1cccc(OC(C)=O)c1	-102.5	-104.1
COCN=C(O)C1=CC=CC(=S)C1	COCNC(=O)c1cccc(S)c1	-145.0	-143.8
COCNC(=O)C1=CC=CC(=S)C1	COCNC(=O)c1cccc(S)c1	-102.9	-103.0
COCN=C(O)c1cccc(S)c1	COCNC(=O)c1cccc(S)c1	-44.7	-46.0
COCN=C(O)c1cccc(SC)c1	COCNC(=O)c1cccc(SC)c1	-45.6	-47.1
COc1cccc(C(O)=NCC#N)c1	COc1cccc(C(=O)NCC#N)c1	-53.6	-53.4
COc1cccc(C(O)=NCC(C)(C)C)c1	COc1cccc(C(=O)NCC(C)(C)C)c1	-59.1	-58.9
COc1cccc(C(O)=NC=C(C)O)c1	COc1cccc(C(=O)NCC(C)=O)c1	-75.5	-80.0
COc1cccc(C(O)=NCC(C)=O)c1	COc1cccc(C(=O)NCC(C)=O)c1	-56.6	-62.5
C=C(O)CN=C(O)c1cccc(OC)c1	COc1cccc(C(=O)NCC(C)=O)c1	-110.3	-116.6
C=C(O)CNC(=O)c1cccc(OC)c1	COc1cccc(C(=O)NCC(C)=O)c1	-45.3	-52.4